Isomers of C3H8O2S2, calculated (isolated molecules, 298.15 K, ±1.4 kJ/mol)

| isomer | enthalpy above the lowest of these (kJ/mol) |
| --- | --- |
| COCSSCO | 0.0 |
| C[S@](=O)C[C@@H](O)S | 23.6 |
| C[S@](=O)COCS | 78.7 |
| C[S@@](=O)C[S@](C)=O | 100.6 |